Proton affinities (computed, gas phase, 298.15 K, machine-learned potential, ±2 kJ/mol):

CC(=O)CC(O)CCc1ccccc1:

ion formed: atom | proton affinity (kJ/mol)
CC(=[OH+])CC(O)CCc1ccccc1: O | 890.0

N#Cc1ccc(C=CC=Cc2cccs2)cc1:

[NH+]#Cc1ccc(C=CC=Cc2cccs2)cc1: N | 844.1

FC1CCN(C2CC2)C1:

FC1CC[NH+](C2CC2)C1: N | 950.5